Electron affinities of radicals (calculated, gas phase, 298.15 K, ±0.4 kcal/mol)

radical: anion, electron affinity (kcal/mol)
CC#CCCC[NH]: CC#CCCC[NH-], 19.5
CC#CCC[NH]: CC#CCC[NH-], 20.3